# Interaction energies (computed, isolated molecules, molecules kept rigid in the shapes that they have in contact, zero with the same shapes far apart, from a machine-learned potential, ±0.004 eV)

## CC#CC1C=C1 and CC#N, C···C

distance (Å): interaction energy (eV)
3.09: -0.071
3.29: -0.150
3.49: -0.168
3.69: -0.158
3.89: -0.138
4.19: -0.106
4.49: -0.079
4.99: -0.047
5.49: -0.029
6.49: -0.012
7.49: -0.006
9.49: -0.002

## Fc1ccccc1 and CSSC, C···S

3.41: -0.067
3.61: -0.148
3.81: -0.165
4.01: -0.155
4.21: -0.135
4.51: -0.103
4.81: -0.076
5.31: -0.045
5.81: -0.028
6.81: -0.012
7.81: -0.006
9.81: -0.002

## CP(C)CCO and CNC, P···N

3.25: -0.173
3.45: -0.240
3.65: -0.257
3.85: -0.246
4.05: -0.222
4.35: -0.178
4.65: -0.137
5.15: -0.085
5.65: -0.053
6.65: -0.022
7.65: -0.010
9.65: -0.003

## C[P@@H]C1CC1 and CF, P···C

3.39: -0.046
3.59: -0.089
3.79: -0.099
3.99: -0.094
4.19: -0.082
4.49: -0.063
4.79: -0.047
5.29: -0.028
5.79: -0.017
6.79: -0.006
7.79: -0.003
9.79: -0.001

## CC(=O)CC=O and CCl, C···Cl

2.98: -0.096
3.18: -0.183
3.38: -0.202
3.58: -0.192
3.78: -0.169
4.08: -0.132
4.38: -0.101
4.88: -0.064
5.38: -0.042
6.38: -0.020
7.38: -0.011
9.38: -0.004

## ClC1=CC1 and Cl, Cl···Cl

3.38: -0.057
3.58: -0.110
3.78: -0.121
3.98: -0.114
4.18: -0.100
4.48: -0.078
4.78: -0.059
5.28: -0.036
5.78: -0.021
6.78: -0.008
7.78: -0.003
9.78: 0.000